**Geometry of FC(F)[C@@]12SCC[C@@H]1CCCC[C@@H]2Sc1ncno1, C12H16F2N2OS2, computed (gas phase, Å, at the energy minimum)**

35
FC(F)[C@@]12SCC[C@@H]1CCCC[C@@H]2Sc1ncno1 C12H16F2N2OS2
F 2.039 2.779 -0.875
C 0.834 2.160 -0.953
F 0.010 2.813 -0.080
C 0.945 0.688 -0.546
S 2.086 -0.128 -1.729
C 3.436 -0.235 -0.527
C 2.733 -0.441 0.800
C 1.620 0.605 0.860
C 0.694 0.482 2.079
C 0.121 -0.898 2.387
C -0.964 -1.369 1.431
C -0.572 -1.366 -0.043
C -0.455 0.046 -0.627
S -0.966 0.058 -2.394
C -2.684 0.010 -2.203
N -3.547 -0.011 -3.175
C -4.730 -0.048 -2.483
N -4.630 -0.053 -1.186
O -3.234 -0.014 -0.982
H 0.445 2.304 -1.957
H 4.018 0.685 -0.541
H 4.072 -1.070 -0.815
H 2.328 -1.452 0.834
H 3.415 -0.321 1.643
H 2.127 1.565 0.975
H -0.115 1.210 1.991
H 1.287 0.799 2.940
H -0.296 -0.871 3.396
H 0.927 -1.634 2.418
H -1.853 -0.742 1.549
H -1.263 -2.382 1.706
H -1.343 -1.899 -0.598
H 0.359 -1.908 -0.218
H -1.152 0.709 -0.115
H -5.694 -0.071 -2.961

Rotational constants (GHz): 0.532, 0.235, 0.210